# Conformers (computed, isolated molecules, atoms numbered as in the SMILES, hydrogens last, from a machine-learned potential, ±0.1 kcal/mol)

## N[C@@H]1CCCC[C@@H](/C=C/C#Cc2nnsn2)C1

| conformer | shape | relative energy (kcal/mol) |
| --- | --- | --- |
| 1 | H18-N1-C2-C3 -166°; C6-C7-C8-C9 10° | 0.00 |
| 2 | H18-N1-C2-C3 61°; C6-C7-C8-C9 -122° | 0.85 |
| 3 | H18-N1-C2-C3 -53°; C6-C7-C8-C9 -119° | 1.37 |
| 4 | H18-N1-C2-C3 -66°; C6-C7-C8-C9 14° | 1.49 |
| 5 | H18-N1-C2-C3 177°; C6-C7-C8-C9 -11° | 1.58 |

## N[C@@H]1CCCC[C@@H](/C=C\C#Cc2nnsn2)C1

| conformer | shape | relative energy (kcal/mol) |
| --- | --- | --- |
| 1 | H18-N1-C2-C3 -62°; C6-C7-C8-C9 -144° | 0.00 |
| 2 | H18-N1-C2-C3 -176°; C6-C7-C8-C9 -148° | 0.31 |
| 3 | H18-N1-C2-C3 -177°; C6-C7-C8-C9 110° | 1.84 |
| 4 | H18-N1-C2-C3 59°; C6-C7-C8-C9 -115° | 2.07 |
| 5 | H18-N1-C2-C3 -59°; C6-C7-C8-C9 -125° | 2.22 |

## N[C@@H]1CCCC[C@H](/C=C\C#Cc2nnsn2)C1

| conformer | shape | relative energy (kcal/mol) |
| --- | --- | --- |
| 1 | H18-N1-C2-C3 -61°; C6-C7-C8-C9 126° | 0.00 |
| 2 | H18-N1-C2-C3 -61°; C6-C7-C8-C9 118° | 0.12 |
| 3 | H18-N1-C2-C3 66°; C6-C7-C8-C9 113° | 0.53 |
| 4 | H18-N1-C2-C3 179°; C6-C7-C8-C9 128° | 0.64 |
| 5 | H18-N1-C2-C3 64°; C6-C7-C8-C9 115° | 1.14 |

## Oc1ccc2c(c1)COC[C@@H]2S[C@@H]1CCN[C@@H](OC(F)(F)F)C1

| conformer | shape | relative energy (kcal/mol) |
| --- | --- | --- |
| 1 | H24-O1-C2-C3 -179°; C10-C11-S12-C13 -81°; C11-S12-C13-C14 -142°; N16-C17-O18-C19 -98°; C17-O18-C19-F20 58°; S12 on C13 equatorial; O18 on C17 axial | 0.00 |
| 2 | H24-O1-C2-C3 -180°; C10-C11-S12-C13 100°; C11-S12-C13-C14 -67°; N16-C17-O18-C19 -96°; C17-O18-C19-F20 -63°; S12 on C13 equatorial; O18 on C17 axial | 3.68 |
| 3 | H24-O1-C2-C3 -179°; C10-C11-S12-C13 -76°; C11-S12-C13-C14 -87°; N16-C17-O18-C19 -53°; C17-O18-C19-F20 -36° | 4.00 |
| 4 | H24-O1-C2-C3 -179°; C10-C11-S12-C13 57°; C11-S12-C13-C14 -92°; N16-C17-O18-C19 -54°; C17-O18-C19-F20 -36° | 5.48 |
| 5 | H24-O1-C2-C3 -1°; C10-C11-S12-C13 66°; C11-S12-C13-C14 177°; N16-C17-O18-C19 -91°; C17-O18-C19-F20 -65° | 5.69 |

## Oc1ccc2c(c1)COC[C@@H]2S[C@H]1CCN[C@@H](OC(F)(F)F)C1

| conformer | shape | relative energy (kcal/mol) |
| --- | --- | --- |
| 1 | H24-O1-C2-C3 -3°; C10-C11-S12-C13 -74°; C11-S12-C13-C14 151°; N16-C17-O18-C19 -100°; C17-O18-C19-F20 -65°; S12 on C13 equatorial; O18 on C17 equatorial | 0.00 |
| 2 | H24-O1-C2-C3 -1°; C10-C11-S12-C13 176°; C11-S12-C13-C14 172°; N16-C17-O18-C19 -99°; C17-O18-C19-F20 55°; S12 on C13 equatorial; O18 on C17 equatorial | 2.27 |
| 3 | H24-O1-C2-C3 180°; C10-C11-S12-C13 78°; C11-S12-C13-C14 73°; N16-C17-O18-C19 -99°; C17-O18-C19-F20 57°; S12 on C13 equatorial; O18 on C17 equatorial | 3.16 |
| 4 | H24-O1-C2-C3 -180°; C10-C11-S12-C13 99°; C11-S12-C13-C14 174°; N16-C17-O18-C19 -128°; C17-O18-C19-F20 -179°; S12 on C13 equatorial; O18 on C17 equatorial | 3.43 |
| 5 | H24-O1-C2-C3 -180°; C10-C11-S12-C13 107°; C11-S12-C13-C14 -60°; N16-C17-O18-C19 -99°; C17-O18-C19-F20 57°; S12 on C13 equatorial; O18 on C17 equatorial | 3.50 |

## C[C@]1(NCC2CCCC2)CC[C@@H](Cc2ncno2)CC1

| conformer | shape | relative energy (kcal/mol) |
| --- | --- | --- |
| 1 | C1-C2-N3-C4 70°; C2-N3-C4-C5 -177°; N3-C4-C5-C6 -64°; C11-C12-C13-C14 -56°; C12-C13-C14-N15 116°; C1 on C2 axial; N3 on C2 equatorial; C13 on C12 axial | 0.00 |
| 2 | C1-C2-N3-C4 58°; C2-N3-C4-C5 -178°; N3-C4-C5-C6 -63°; C11-C12-C13-C14 -180°; C12-C13-C14-N15 -114°; C1 on C2 axial; N3 on C2 equatorial; C13 on C12 axial | 0.27 |
| 3 | C1-C2-N3-C4 -53°; C2-N3-C4-C5 -170°; N3-C4-C5-C6 63°; C11-C12-C13-C14 -58°; C12-C13-C14-N15 -69°; C1 on C2 axial; N3 on C2 equatorial; C13 on C12 axial | 0.40 |
| 4 | C1-C2-N3-C4 -178°; C2-N3-C4-C5 -169°; N3-C4-C5-C6 -62°; C11-C12-C13-C14 -178°; C12-C13-C14-N15 72°; C1 on C2 axial; N3 on C2 equatorial; C13 on C12 axial | 0.79 |
| 5 | C1-C2-N3-C4 -55°; C2-N3-C4-C5 -174°; N3-C4-C5-C6 180°; C11-C12-C13-C14 48°; C12-C13-C14-N15 89°; C1 on C2 axial; N3 on C2 equatorial; C13 on C12 axial | 2.52 |